Computed isomers (isolated molecules, 298.15 K, from a machine-learned potential, ±0.2 kcal/mol)

C10H14BN3O3S:

{"isomer": "OB(O)[C@H]1CS[C@@H](/N=N/c2ccccn2)C[C@H]1O", "enthalpy_above_the_lowest_of_these_kcal_per_mol": 0.0}
{"isomer": "OB(O)[C@H]1CS[C@H](/N=N/c2ccccn2)C[C@H]1O", "enthalpy_above_the_lowest_of_these_kcal_per_mol": 0.7}
{"isomer": "OB(O)[C@H]1CS[C@@H](/N=N/c2ccccn2)C[C@@H]1O", "enthalpy_above_the_lowest_of_these_kcal_per_mol": 5.6}
{"isomer": "OB(O)[C@H]1CS[C@H](/N=N\\c2ccccn2)C[C@@H]1O", "enthalpy_above_the_lowest_of_these_kcal_per_mol": 8.5}

C5H8O3:

{"isomer": "CC(=O)OC/C=C\\O", "enthalpy_above_the_lowest_of_these_kcal_per_mol": 0.0}
{"isomer": "CC(=O)OC/C=C/O", "enthalpy_above_the_lowest_of_these_kcal_per_mol": 4.3}

C11H9FO:

{"isomer": "C=C(/C=C/C=O)c1ccc(F)cc1", "enthalpy_above_the_lowest_of_these_kcal_per_mol": 0.0}
{"isomer": "C=C(/C=C\\C=O)c1ccc(F)cc1", "enthalpy_above_the_lowest_of_these_kcal_per_mol": 3.1}